Computed geometry (isolated molecules, Å, at the energy minimum)

27
C11H13FO2
C -1.093 -2.518 2.470
H -0.575 -0.275 -3.961
H -0.227 -3.120 2.738
H 0.694 -1.304 -2.079
H -1.527 -2.919 1.555
C 1.984 -0.039 -0.044
H 2.885 0.527 0.178
C 0.419 2.541 -2.355
O 0.296 -1.068 1.227
O 1.101 0.894 1.992
C -1.863 -0.194 1.861
H 2.247 -1.070 -0.269
C -0.178 1.712 -3.287
H -2.300 -0.569 0.936
C 1.129 1.961 -1.311
C 1.242 0.575 -1.205
C -0.703 -1.072 2.278
C 0.621 -0.228 -2.159
H -1.831 -2.598 3.266
C 1.105 -0.000 1.183
F -0.862 2.265 -4.303
H -2.629 -0.200 2.635
C -0.093 0.335 -3.212
H 1.597 2.591 -0.567
H 0.327 3.612 -2.453
H -1.534 0.831 1.710
H -0.234 -0.672 3.176

Structure: CC(C)OC(=O)Cc1ccc(F)cc1

24
C9H12O3
H -1.824 -1.501 2.484
O 0.118 -0.628 -0.853
H -1.817 0.231 -2.384
H 1.837 -1.782 1.659
C 1.231 -0.978 -0.196
O 0.658 0.607 2.246
H -0.909 0.188 -3.901
C 0.896 -1.542 1.170
H -1.188 -1.305 -2.996
O 2.348 -0.870 -0.632
H -2.229 0.906 3.747
H 1.538 1.584 -1.383
H -0.199 1.946 -1.414
C -1.362 0.591 3.195
C -0.983 -0.240 -2.903
C -1.149 -0.666 2.540
C 0.617 1.461 -1.949
H 0.068 2.305 3.271
H 0.737 1.948 -2.916
H 1.139 -0.506 -2.636
H 0.324 -2.459 1.034
C 0.087 -0.602 1.985
C -0.240 1.317 2.982
C 0.303 -0.006 -2.148

Structure: CC(C)OC(=O)Cc1ccco1